**Conformers (calculated, isolated molecules, atoms numbered as in the SMILES, hydrogens last, ±0.4 kJ/mol)**

C=CCc1ccc(CN)[nH]1

conformer  shape                                                                      energy above the lowest (kJ/mol)
1          C1-C2-C3-C4 118°; C2-C3-C4-C5 132°; C6-C7-C8-N9 144°; C7-C8-N9-H20 -68°    0.00
2          C1-C2-C3-C4 -6°; C2-C3-C4-C5 105°; C6-C7-C8-N9 -143°; C7-C8-N9-H20 69°     1.36
3          C1-C2-C3-C4 -6°; C2-C3-C4-C5 108°; C6-C7-C8-N9 143°; C7-C8-N9-H20 -69°     1.89
4          C1-C2-C3-C4 -120°; C2-C3-C4-C5 21°; C6-C7-C8-N9 -141°; C7-C8-N9-H20 -175°  4.31
5          C1-C2-C3-C4 -124°; C2-C3-C4-C5 84°; C6-C7-C8-N9 141°; C7-C8-N9-H20 174°    6.55

C=CCc1ccc(Cc2ccccc2)[nH]1

conformer  shape                                                                      energy above the lowest (kJ/mol)
1          C1-C2-C3-C4 -115°; C2-C3-C4-C5 -135°; C6-C7-C8-C9 129°; C7-C8-C9-C10 -56°  0.00
2          C1-C2-C3-C4 115°; C2-C3-C4-C5 133°; C6-C7-C8-C9 128°; C7-C8-C9-C10 117°    0.68
3          C1-C2-C3-C4 -6°; C2-C3-C4-C5 111°; C6-C7-C8-C9 -136°; C7-C8-C9-C10 69°     1.51
4          C1-C2-C3-C4 -7°; C2-C3-C4-C5 109°; C6-C7-C8-C9 134°; C7-C8-C9-C10 -60°     2.77

C=CCc1ccc(F)[nH]1

conformer  shape                                energy above the lowest (kJ/mol)
1          C1-C2-C3-C4 115°; C2-C3-C4-C5 132°   0.00
2          C1-C2-C3-C4 -7°; C2-C3-C4-C5 105°    2.55
3          C1-C2-C3-C4 -124°; C2-C3-C4-C5 104°  8.12

C=CCc1ccc(SC)[nH]1

conformer  shape                                                 energy above the lowest (kJ/mol)
1          C1-C2-C3-C4 115°; C2-C3-C4-C5 133°; C6-C7-S8-C9 92°   0.00
2          C1-C2-C3-C4 116°; C2-C3-C4-C5 135°; C6-C7-S8-C9 -90°  0.09
3          C1-C2-C3-C4 -6°; C2-C3-C4-C5 108°; C6-C7-S8-C9 -92°   2.12
4          C1-C2-C3-C4 -7°; C2-C3-C4-C5 110°; C6-C7-S8-C9 -1°    11.08